Computed conformers of C=CCS[C@]1(C)CCNC1 (gas phase, atoms numbered as in the SMILES, hydrogens last, from a machine-learned potential, ±0.4 kJ/mol)

conformer: shape | relative energy (kJ/mol)
1: C1-C2-C3-S4 -113°; C2-C3-S4-C5 -159°; C3-S4-C5-C6 -56° | 0.0
2: C1-C2-C3-S4 -126°; C2-C3-S4-C5 65°; C3-S4-C5-C6 -81° | 0.2
3: C1-C2-C3-S4 115°; C2-C3-S4-C5 162°; C3-S4-C5-C6 -66° | 0.9
4: C1-C2-C3-S4 -127°; C2-C3-S4-C5 67°; C3-S4-C5-C6 47° | 2.1
5: C1-C2-C3-S4 1°; C2-C3-S4-C5 97°; C3-S4-C5-C6 -58° | 3.1